Isomers of C10H18O3S, calculated (isolated molecules, 298.15 K, ±0.01 eV)

{"isomer": "CS(=O)(=O)[C@@]12CCCC[C@H]1CCOC2", "relative_enthalpy_ev": 0.000}
{"isomer": "CS(=O)(=O)[C@@]12CCCC[C@@H]1CCOC2", "relative_enthalpy_ev": 0.043}